Computed bond dissociation enthalpies (isolated molecules, 298.15 K, ±2 kJ/mol)

CC(C)COCOCc1ccc(C#N)cc1

| bond | radicals formed | bond dissociation enthalpy (kJ/mol) |
| --- | --- | --- |
| C-C | methyl radical, [CH3] + C[CH]COCOCc1ccc(C#N)cc1 | 377.1 |
| C-C | isopropyl radical, C[CH]C + [CH2]OCOCc1ccc(C#N)cc1 | 366.7 |
| C-O | [CH2]C(C)C + N#Cc1ccc(COC[O])cc1 | 365.1 |
| C-O | CC(C)C[O] + [CH2]OCc1ccc(C#N)cc1 | 378.8 |
| C-O | [CH2]OCC(C)C + N#Cc1ccc(C[O])cc1 | 377.4 |
| C-O | CC(C)COC[O] + [CH2]c1ccc(C#N)cc1 | 304.8 |
| C-C | [CH2]OCOCC(C)C + N#Cc1cc[c]cc1 | 424.5 |
| C-C | CC(C)COCOCc1cc[c]cc1 + [C]#N | 562.1 |
| C-H | [CH2]C(C)COCOCc1ccc(C#N)cc1 + hydrogen atom, [H] | 428.3 |
| C-H | C[C](C)COCOCc1ccc(C#N)cc1 + hydrogen atom, [H] | 408.2 |
| C-H | CC(C)[CH]OCOCc1ccc(C#N)cc1 + hydrogen atom, [H] | 403.0 |
| C-H | CC(C)CO[CH]OCc1ccc(C#N)cc1 + hydrogen atom, [H] | 412.9 |
| C-H | CC(C)COCO[CH]c1ccc(C#N)cc1 + hydrogen atom, [H] | 358.6 |
| C-H | CC(C)COCOCc1[c]cc(C#N)cc1 + hydrogen atom, [H] | 476.3 |
| C-H | CC(C)COCOCc1c[c]c(C#N)cc1 + hydrogen atom, [H] | 478.3 |

CCCOCOCF

| bond | radicals formed | bond dissociation enthalpy (kJ/mol) |
| --- | --- | --- |
| C-C | methyl radical, [CH3] + [CH2]COCOCF | 379.0 |
| C-C | ethyl radical, [CH2]C + [CH2]OCOCF | 366.6 |
| C-O | [CH2]CC + [O]COCF | 358.3 |
| C-O | CCC[O] + [CH2]OCF | 377.3 |
| C-O | [CH2]OCCC + [O]CF | 362.6 |
| C-O | CCCOC[O] + [CH2]F | 389.6 |
| C-F | [CH2]OCOCCC + fluorine atom, [F] | 485.6 |
| C-H | [CH2]CCOCOCF + hydrogen atom, [H] | 426.5 |
| C-H | C[CH]COCOCF + hydrogen atom, [H] | 417.9 |
| C-H | CC[CH]OCOCF + hydrogen atom, [H] | 403.3 |
| C-H | CCCO[CH]OCF + hydrogen atom, [H] | 410.9 |
| C-H | CCCOCO[CH]F + hydrogen atom, [H] | 420.1 |

CCCOCOCN(C)C

| bond | radicals formed | bond dissociation enthalpy (kJ/mol) |
| --- | --- | --- |
| C-C | methyl radical, [CH3] + [CH2]COCOCN(C)C | 378.7 |
| C-C | ethyl radical, [CH2]C + [CH2]OCOCN(C)C | 363.8 |
| C-O | [CH2]CC + CN(C)COC[O] | 358.8 |
| C-O | CCC[O] + [CH2]OCN(C)C | 370.1 |
| C-O | [CH2]OCCC + CN(C)C[O] | 368.5 |
| C-O | CCCOC[O] + [CH2]N(C)C | 338.7 |
| C-N | [CH2]OCOCCC + C[N]C | 338.9 |
| C-N | CCCOCOC[N]C + methyl radical, [CH3] | 334.4 |
| C-H | [CH2]CCOCOCN(C)C + hydrogen atom, [H] | 424.8 |
| C-H | C[CH]COCOCN(C)C + hydrogen atom, [H] | 417.4 |
| C-H | CC[CH]OCOCN(C)C + hydrogen atom, [H] | 402.1 |
| C-H | CCCO[CH]OCN(C)C + hydrogen atom, [H] | 406.5 |
| C-H | CCCOCO[CH]N(C)C + hydrogen atom, [H] | 395.6 |
| C-H | [CH2]N(C)COCOCCC + hydrogen atom, [H] | 391.4 |

CCOCOCCC(=O)O

| bond | radicals formed | bond dissociation enthalpy (kJ/mol) |
| --- | --- | --- |
| C-C | methyl radical, [CH3] + [CH2]OCOCCC(=O)O | 368.8 |
| C-O | ethyl radical, [CH2]C + [O]COCCC(=O)O | 356.5 |
| C-O | CC[O] + [CH2]OCCC(=O)O | 374.0 |
| C-O | [CH2]OCC + [O]CCC(=O)O | 373.8 |
| C-O | CCOC[O] + [CH2]CC(=O)O | 357.2 |
| C-C | [CH2]OCOCC + [CH2]C(=O)O | 351.2 |
| C-C | [CH2]COCOCC + O=[C]O | 391.6 |
| C-O | CCOCOCC[C]=O + hydroxyl radical, [OH] | 459.8 |
| C-H | [CH2]COCOCCC(=O)O + hydrogen atom, [H] | 428.8 |
| C-H | C[CH]OCOCCC(=O)O + hydrogen atom, [H] | 401.2 |
| C-H | CCO[CH]OCCC(=O)O + hydrogen atom, [H] | 408.4 |
| C-H | CCOCO[CH]CC(=O)O + hydrogen atom, [H] | 405.6 |
| C-H | CCOCOC[CH]C(=O)O + hydrogen atom, [H] | 400.0 |
| O-H | CCOCOCCC([O])=O + hydrogen atom, [H] | 459.1 |

CCOCOCc1ccc(N)cc1

| bond | radicals formed | bond dissociation enthalpy (kJ/mol) |
| --- | --- | --- |
| C-C | methyl radical, [CH3] + [CH2]OCOCc1ccc(N)cc1 | 372.3 |
| C-O | ethyl radical, [CH2]C + Nc1ccc(COC[O])cc1 | 355.7 |
| C-O | CC[O] + [CH2]OCc1ccc(N)cc1 | 373.7 |
| C-O | [CH2]OCC + Nc1ccc(C[O])cc1 | 372.7 |
| C-O | CCOC[O] + [CH2]c1ccc(N)cc1 | 301.6 |
| C-C | [CH2]OCOCC + Nc1cc[c]cc1 | 422.7 |
| C-N | CCOCOCc1cc[c]cc1 + amino radical, [NH2] | 436.3 |
| C-H | [CH2]COCOCc1ccc(N)cc1 + hydrogen atom, [H] | 428.3 |
| C-H | C[CH]OCOCc1ccc(N)cc1 + hydrogen atom, [H] | 399.6 |
| C-H | CCO[CH]OCc1ccc(N)cc1 + hydrogen atom, [H] | 410.0 |
| C-H | CCOCO[CH]c1ccc(N)cc1 + hydrogen atom, [H] | 356.3 |
| C-H | CCOCOCc1[c]cc(N)cc1 + hydrogen atom, [H] | 472.3 |
| C-H | CCOCOCc1c[c]c(N)cc1 + hydrogen atom, [H] | 473.6 |
| N-H | CCOCOCc1ccc([NH])cc1 + hydrogen atom, [H] | 379.1 |

CN(C)COCOCN(C)C

| bond | radicals formed | bond dissociation enthalpy (kJ/mol) |
| --- | --- | --- |
| C-N | methyl radical, [CH3] + C[N]COCOCN(C)C | 334.8 |
| C-N | C[N]C + [CH2]OCOCN(C)C | 339.5 |
| C-O | [CH2]N(C)C + CN(C)COC[O] | 339.7 |
| C-O | CN(C)C[O] + [CH2]OCN(C)C | 368.1 |
| C-H | [CH2]N(C)COCOCN(C)C + hydrogen atom, [H] | 391.4 |
| C-H | CN(C)[CH]OCOCN(C)C + hydrogen atom, [H] | 402.7 |
| C-H | CN(C)CO[CH]OCN(C)C + hydrogen atom, [H] | 408.7 |

COC(=O)COCOCCC(=O)O

| bond | radicals formed | bond dissociation enthalpy (kJ/mol) |
| --- | --- | --- |
| C-O | methyl radical, [CH3] + [O]C(=O)COCOCCC(=O)O | 366.9 |
| C-O | methoxy radical, C[O] + O=[C]COCOCCC(=O)O | 414.0 |
| C-C | CO[C]=O + [CH2]OCOCCC(=O)O | 370.4 |
| C-O | [CH2]C(=O)OC + [O]COCCC(=O)O | 328.7 |
| C-O | COC(=O)C[O] + [CH2]OCCC(=O)O | 379.5 |
| C-O | [CH2]OCC(=O)OC + [O]CCC(=O)O | 378.3 |
| C-O | COC(=O)COC[O] + [CH2]CC(=O)O | 351.8 |
| C-C | [CH2]OCOCC(=O)OC + [CH2]C(=O)O | 356.3 |
| C-C | [CH2]COCOCC(=O)OC + O=[C]O | 389.6 |
| C-O | COC(=O)COCOCC[C]=O + hydroxyl radical, [OH] | 456.3 |
| C-H | [CH2]OC(=O)COCOCCC(=O)O + hydrogen atom, [H] | 421.3 |
| C-H | COC(=O)[CH]OCOCCC(=O)O + hydrogen atom, [H] | 365.7 |
| C-H | COC(=O)CO[CH]OCCC(=O)O + hydrogen atom, [H] | 406.6 |
| C-H | COC(=O)COCO[CH]CC(=O)O + hydrogen atom, [H] | 396.9 |
| C-H | COC(=O)COCOC[CH]C(=O)O + hydrogen atom, [H] | 400.4 |
| O-H | COC(=O)COCOCCC([O])=O + hydrogen atom, [H] | 454.5 |

COC(=O)COCOCCc1ccccc1

| bond | radicals formed | bond dissociation enthalpy (kJ/mol) |
| --- | --- | --- |
| C-O | methyl radical, [CH3] + [O]C(=O)COCOCCc1ccccc1 | 369.2 |
| C-O | methoxy radical, C[O] + O=[C]COCOCCc1ccccc1 | 415.9 |
| C-C | CO[C]=O + [CH2]OCOCCc1ccccc1 | 378.2 |
| C-O | [CH2]C(=O)OC + [O]COCCc1ccccc1 | 337.6 |
| C-O | COC(=O)C[O] + [CH2]OCCc1ccccc1 | 386.0 |
| C-O | [CH2]OCC(=O)OC + [O]CCc1ccccc1 | 383.9 |
| C-O | COC(=O)COC[O] + [CH2]Cc1ccccc1 | 362.9 |
| C-C | [CH2]OCOCC(=O)OC + benzyl radical, [CH2]c1ccccc1 | 329.3 |
| C-C | [CH2]COCOCC(=O)OC + phenyl radical, [c]1ccccc1 | 439.4 |
| C-H | [CH2]OC(=O)COCOCCc1ccccc1 + hydrogen atom, [H] | 415.9 |
| C-H | COC(=O)[CH]OCOCCc1ccccc1 + hydrogen atom, [H] | 380.7 |
| C-H | COC(=O)CO[CH]OCCc1ccccc1 + hydrogen atom, [H] | 417.4 |
| C-H | COC(=O)COCO[CH]Cc1ccccc1 + hydrogen atom, [H] | 401.6 |
| C-H | COC(=O)COCOC[CH]c1ccccc1 + hydrogen atom, [H] | 381.1 |
| C-H | COC(=O)COCOCCc1[c]cccc1 + hydrogen atom, [H] | 472.8 |
| C-H | COC(=O)COCOCCc1c[c]ccc1 + hydrogen atom, [H] | 471.0 |
| C-H | COC(=O)COCOCCc1cc[c]cc1 + hydrogen atom, [H] | 472.4 |